Computed reaction thermochemistry (isolated molecules, 298.15 K, ±0.5 to 1.2 kcal/mol)

reaction,type,heat of reaction (kcal/mol),Gibbs energy of reaction (kcal/mol)
NNC1CCC1(N)[N+](=O)[O-] + [H][H] = CCC(NN)C(N)[N+](=O)[O-],opening of the four-membered ring with hydrogen,-30.6,-23.1
NNC1CCC1(N)[N+](=O)[O-] + ClCl = NNC1(Cl)CCC1(N)[N+](=O)[O-] + Cl,chlorination of a saturated carbon,-31.4,-30.0
NNC1CCC1O = NNC1C=CC1 + O,loss of water,16.9,5.5
NNC1CCC1O = NNC1CCC1=O + [H][H],loss of hydrogen from the alcohol,14.2,5.1
NNC1CCC2CCC21 + [H][H] = CCC1CCC(NN)C1,opening of the four-membered ring with hydrogen,-31.1,-24.3
NNC1CCC2CCC21 + ClCl = NNC1CC(Cl)C2CCC12 + Cl,chlorination of a saturated carbon,-31.2,-30.8
NNC1CCC2COC2COC1 + ClCl = NNC1CCC2C(Cl)OC2COC1 + Cl,chlorination of a saturated carbon,-32.4,-31.8
NNC1CCC2COC2COC1 + ClCl = NNC1CCC2COC2(Cl)COC1 + Cl,chlorination of a saturated carbon,-32.6,-31.9
NNC1CCC2Nc3nnsc3C12Cl = NNC1=C2c3snnc3NC2CC1 + Cl,loss of hydrogen chloride,11.2,-0.2
NNC1CCC2Nc3nnsc3C12Cl = NNC1CCc2[nH]c3nnsc3c21 + Cl,loss of hydrogen chloride,3.0,-8.7
NNC1CCCC(CC(=O)c2cnccc2S(N)(=O)=O)C1 + O = NNC1CCCC(CC(O)(O)c2cnccc2S(N)(=O)=O)C1,hydration of the carbonyl group,-1.8,10.6
NNC1CCCC(CC(=O)c2cnccc2S(N)(=O)=O)C1 + O[N+](=O)[O-] = NNC1CCCC(CC(=O)c2cncc([N+](=O)[O-])c2S(N)(=O)=O)C1 + O,nitration of the aromatic ring with nitric acid,-18.6,-17.0
NNC1CCCC(F)C1 + ClCl = NNC1CCCC(F)(Cl)C1 + Cl,chlorination of a saturated carbon,-33.1,-32.2
NNC1CCCC(F)C1 + ClCl = NNC1CCC(Cl)C(F)C1 + Cl,chlorination of a saturated carbon,-30.2,-29.5